# Computed enthalpies of homolysis (gas phase, 298.15 K, from a machine-learned potential, ±0.02 eV)

## C#Cc1ccc(S(C)(=O)=O)o1

bond: radicals formed; enthalpy of homolysis (eV)
C-C: [C]#C + CS(=O)(=O)c1cc[c]o1; 6.345
C-H: [C]#Cc1ccc(S(C)(=O)=O)o1 + hydrogen atom, [H]; 5.566
C-H: C#Cc1c[c]c(S(C)(=O)=O)o1 + hydrogen atom, [H]; 5.287
C-H: C#Cc1[c]cc(S(C)(=O)=O)o1 + hydrogen atom, [H]; 5.242
C-H: C#Cc1ccc(S([CH2])(=O)=O)o1 + hydrogen atom, [H]; 4.515
C-S: C#Cc1cc[c]o1 + C[S](=O)=O; 3.717
C-S: C#Cc1ccc([S](=O)=O)o1 + methyl radical, [CH3]; 3.186

## C#Cc1ccc(SC)o1

C-C: [C]#C + CSc1cc[c]o1; 6.328
C-H: [C]#Cc1ccc(SC)o1 + hydrogen atom, [H]; 5.262
C-H: C#Cc1c[c]c(SC)o1 + hydrogen atom, [H]; 5.221
C-H: C#Cc1[c]cc(SC)o1 + hydrogen atom, [H]; 5.211
C-H: C#Cc1ccc(S[CH2])o1 + hydrogen atom, [H]; 4.155
C-S: C#Cc1cc[c]o1 + C[S]; 4.065
C-S: C#Cc1ccc([S])o1 + methyl radical, [CH3]; 2.583

## C=Cc1ccc(C(=O)OC)o1

C-C: vinyl radical, [CH]=C + COC(=O)c1cc[c]o1; 5.480
C-H: C=Cc1c[c]c(C(=O)OC)o1 + hydrogen atom, [H]; 5.233
C-H: C=Cc1[c]cc(C(=O)OC)o1 + hydrogen atom, [H]; 5.212
C-C: C=Cc1cc[c]o1 + CO[C]=O; 4.944
C-H: [CH]=Cc1ccc(C(=O)OC)o1 + hydrogen atom, [H]; 4.899
C-H: C=[C]c1ccc(C(=O)OC)o1 + hydrogen atom, [H]; 4.498
C-O: C=Cc1ccc([C]=O)o1 + methoxy radical, C[O]; 4.314
C-H: [CH2]OC(=O)c1ccc(C=C)o1 + hydrogen atom, [H]; 4.298
C-O: C=Cc1ccc(C([O])=O)o1 + methyl radical, [CH3]; 3.836

## C=Cc1ccc(C=C)o1

C-C: vinyl radical, [CH]=C + C=Cc1cc[c]o1; 5.488
C-H: C=Cc1[c]cc(C=C)o1 + hydrogen atom, [H]; 5.202
C-H: [CH]=Cc1ccc(C=C)o1 + hydrogen atom, [H]; 4.896
C-H: C=[C]c1ccc(C=C)o1 + hydrogen atom, [H]; 4.436